# Geometry, computed (gas phase, Å, at the energy minimum)

25
C9H12O4
O 1.8053 -1.0084 -0.9952
O 0.7750 2.3689 0.2576
H -1.5094 1.7175 4.3952
H 1.0181 1.1106 -2.2781
H 1.4291 -2.6936 -2.1387
H -2.1209 0.4500 -0.5177
H -1.1194 -0.0856 4.2695
H -2.5854 -0.6276 -1.8474
H 2.9753 -1.8396 -2.4088
C -0.0810 -0.0166 1.8179
C -1.1099 0.8974 3.8175
C -0.6126 1.0892 2.5877
H -0.3906 2.1443 -1.9707
O -0.7032 0.0900 -2.0006
C 0.8978 -1.2379 -0.0347
H -0.1187 -0.9976 2.2804
H -0.5876 2.0778 2.1534
C 0.0997 1.2044 -1.7014
H 2.7443 -2.8594 -0.9605
C 0.4271 0.0367 0.5700
O 0.5576 -2.3399 0.3151
H -2.4917 1.1285 -2.1207
C -2.0458 0.2798 -1.5956
C 2.2660 -2.1860 -1.6663
C 0.4809 1.2971 -0.2278
SMILES: C=C/C=C(\C(=O)COC)C(=O)OC